Heats of reaction, calculated (isolated molecules, 298.15 K, ±2 kJ/mol)

reaction: ΔH (kJ/mol)
SC1COOO1 + chlorine (ClCl) -> SC1OOOC1Cl + hydrogen chloride (Cl): -118
SC1COOO1 + chlorine (ClCl) -> SC1(Cl)COOO1 + hydrogen chloride (Cl): -109